Calculated tautomeric equilibria (gas phase, 298.15 K, ±0.02 eV):

tautomer A: tautomer B, ΔH (A to B) (eV), ΔG (A to B) (eV)
- C=C1N=CC=C(C(=O)OC)N1: COC(=O)c1ccnc(C)n1, -0.900, -0.920
- C=C1N=C(C(=O)OC)C=CN1: COC(=O)c1ccnc(C)n1, -1.028, -1.042
- COC(=O)c1ccnc(=N)[nH]1: COC(=O)c1ccnc(N)n1, -0.652, -0.648
- COC(=O)c1cc[nH]c(=N)n1: COC(=O)c1ccnc(N)n1, -0.762, -0.757